Computed acidities (isolated molecules, 298.15 K, ±0.5 kcal/mol)

O=Cc1c[nH]c(C2CC2)n1:

ion formed: atom, deprotonation enthalpy (kcal/mol)
O=Cc1c[n-]c(C2CC2)n1: N, 334.6

CC(=O)OCC(=O)Nc1cccc(O)c1:

CC(=O)OCC(=O)[N-]c1cccc(O)c1: N, 341.0
CC(=O)OCC(=O)Nc1cccc([O-])c1: O, 341.2
[CH2-]C(=O)OCC(=O)Nc1cccc(O)c1: C, 351.1
CC(=O)O[CH-]C(=O)Nc1cccc(O)c1: C, 360.2

Cc1ccc(N)nc1:

Cc1ccc([NH-])nc1: N, 364.1

CC(CS)C(N)=O:

CC(C[S-])C(N)=O: S, 340.3
CC(CS)C([NH-])=O: N, 356.2
C[C-](CS)C(N)=O: C, 367.3

CC(=O)CC(C)(C)[N+](=O)[O-]:

CC(=O)[CH-]C(C)(C)[N+](=O)[O-]: C, 352.5
[CH2-]C(=O)CC(C)(C)[N+](=O)[O-]: C, 355.1

NCC(=O)C=O:

N[CH-]C(=O)C=O: C, 347.2
[NH-]CC(=O)C=O: N, 369.7

CC(C)C1CCN(C(C)(C)C)C(=O)C1:

CC(C)C1[CH-]C(=O)N(C(C)(C)C)CC1: C, 372.9

CC(=O)NC1OC1S(C)(=O)=O:

CC(=O)[N-]C1OC1S(C)(=O)=O: N, 340.0
[CH2-]S(=O)(=O)C1OC1NC(C)=O: C, 351.4
CC(=O)NC1O[C-]1S(C)(=O)=O: C, 356.8
[CH2-]C(=O)NC1OC1S(C)(=O)=O: C, 360.9